Calculated enthalpies of isomers (isolated molecules, 298.15 K):

**C9H12O (±0.8 kJ/mol)**

isomer: ΔH relative to the lowest isomer listed (kJ/mol)
C=CC/C=C\C=C/C(C)=O: 16
C=CC/C=C/C=C\C(C)=O: 8
C=CC/C=C\C=C\C(C)=O: 6
C=CC/C=C/C=C/C(C)=O: 0

**C12H21BN2O5S (±1.3 kJ/mol)**

O=C(O[C@]1(B(O)O)CNCOC1)[C@@H]1C[C@H]2CCS[C@@H]2CN1: 20
O=C(O[C@]1(B(O)O)CNCOC1)[C@H]1C[C@@H]2CCS[C@H]2CN1: 8
O=C(O[C@]1(B(O)O)CNCOC1)[C@H]1C[C@@H]2CCS[C@@H]2CN1: 0
O=C(O[C@]1(B(O)O)CNCOC1)[C@H]1C[C@H]2CCS[C@@H]2CN1: 0

**C15H12ClF2N3O3 (±1.4 kJ/mol)**

O=Cc1cccc(OC(=O)[C@]2(Cl)CC[C@H](C(F)F)c3n[nH]nc32)c1: 1
O=Cc1cccc(OC(=O)[C@]2(Cl)CC[C@@H](C(F)F)c3n[nH]nc32)c1: 0

**C12H21NO2S (±1.1 kJ/mol)**

CS(=O)(=O)[C@]1(NCC2CC2)CC[C@H]2C[C@@H]2C1: 117
CS(=O)(=O)[C@]1(NCC2CC2)CC[C@H]2C[C@H]2C1: 1
CS(=O)(=O)[C@]1(NCC2CC2)CC[C@@H]2C[C@@H]2C1: 0

**C14H19N (±1 kJ/mol)**

c1cnc2c(c1)[C@H]1CCCCC[C@@H]1CC2: 3
c1cnc2c(c1)[C@H]1CCCCC[C@H]1CC2: 0

**C17H22 (±1.1 kJ/mol)**

C=C[C@@H](C[C@@H](C=C)C(=C)C)c1ccc(C)cc1: 0
C=C[C@H](C[C@@H](C=C)c1ccc(C)cc1)C(=C)C: 0

**C8H14O3S (±0.9 kJ/mol)**

C[S@](=O)[C@H]1CC[C@H](CC(=O)O)C1: 2
C[S@](=O)[C@@H]1CC[C@@H](CC(=O)O)C1: 2
C[S@](=O)[C@H]1CC[C@@H](CC(=O)O)C1: 1
C[S@](=O)[C@@H]1CC[C@H](CC(=O)O)C1: 0

**C10H9ClO2 (±2 kJ/mol)**

Cc1ccc(C(=O)C(=O)CCl)cc1: 53
O=C(O)c1cccc(/C=C/CCl)c1: 0
O=C1OC[C@H](Cl)[C@H]1c1ccccc1: 0